## Computed bond lengths and angles (gas phase, atoms numbered as in the SMILES, hydrogens last)

### CO[C@H]1CCN([P@](C)CC(CCl)CCl)C[C@H]1C#Cc1cccs1

bond: length (Å)
- C1-O2: 1.411
- O2-C3: 1.409
- C3-C4: 1.522
- C4-C5: 1.525
- C5-N6: 1.455
- N6-P7: 1.703
- P7-C8: 1.837
- P7-C9: 1.849
- C9-C10: 1.534
- C10-C11: 1.519
- C11-Cl12: 1.790
- C10-C13: 1.523
- C13-Cl14: 1.791
- N6-C15: 1.450
- C15-C16: 1.537
- C16-C17: 1.461
- C17#C18: 1.210
- C18-C19: 1.415
- C19:C20: 1.373
- C20:C21: 1.418
- C21:C22: 1.366
- C22:S23: 1.709
- C16-C3: 1.530
- S23:C19: 1.727

angle: value (degrees)
- C1-O2-C3: 113.5
- O2-C3-C4: 114.0
- O2-C3-C16: 107.4
- C4-C3-C16: 110.8
- C3-C4-C5: 109.8
- C4-C5-N6: 110.2
- C5-N6-P7: 118.2
- C5-N6-C15: 112.4
- P7-N6-C15: 122.4
- N6-P7-C8: 104.5
- N6-P7-C9: 101.3
- C8-P7-C9: 98.2
- P7-C9-C10: 114.4
- C9-C10-C11: 112.3

### CO[C@H]1CCN([P@](C)CC(CCl)CCl)C[C@@H]1C#Cc1cccs1

bond: length (Å)
- C1-O2: 1.410
- O2-C3: 1.412
- C3-C4: 1.522
- C4-C5: 1.522
- C5-N6: 1.458
- N6-P7: 1.708
- P7-C8: 1.840
- P7-C9: 1.845
- C9-C10: 1.531
- C10-C11: 1.527
- C11-Cl12: 1.792
- C10-C13: 1.521
- C13-Cl14: 1.789
- N6-C15: 1.450
- C15-C16: 1.535
- C16-C17: 1.460
- C17#C18: 1.210
- C18-C19: 1.416
- C19:C20: 1.374
- C20:C21: 1.418
- C21:C22: 1.367
- C22:S23: 1.709
- C16-C3: 1.527
- S23:C19: 1.725

angle: value (degrees)
- C1-O2-C3: 113.3
- O2-C3-C4: 112.4
- O2-C3-C16: 107.1
- C4-C3-C16: 110.1
- C3-C4-C5: 111.0
- C4-C5-N6: 110.1
- C5-N6-P7: 116.2
- C5-N6-C15: 111.8
- P7-N6-C15: 121.7
- N6-P7-C8: 104.1
- N6-P7-C9: 101.2
- C8-P7-C9: 96.9
- P7-C9-C10: 117.3
- C9-C10-C11: 114.7

### CO[C@H]1CCN([P@@](C)CC(CCl)CCl)C[C@@H]1C#Cc1cccs1

bond: length (Å)
- C1-O2: 1.413
- O2-C3: 1.414
- C3-C4: 1.523
- C4-C5: 1.524
- C5-N6: 1.456
- N6-P7: 1.695
- P7-C8: 1.838
- P7-C9: 1.846
- C9-C10: 1.530
- C10-C11: 1.521
- C11-Cl12: 1.788
- C10-C13: 1.519
- C13-Cl14: 1.789
- N6-C15: 1.451
- C15-C16: 1.537
- C16-C17: 1.459
- C17#C18: 1.210
- C18-C19: 1.416
- C19:C20: 1.374
- C20:C21: 1.418
- C21:C22: 1.367
- C22:S23: 1.709
- C16-C3: 1.536
- S23:C19: 1.725

angle: value (degrees)
- C1-O2-C3: 115.6
- O2-C3-C4: 112.6
- O2-C3-C16: 114.0
- C4-C3-C16: 110.0
- C3-C4-C5: 110.6
- C4-C5-N6: 110.2
- C5-N6-P7: 123.8
- C5-N6-C15: 112.5
- P7-N6-C15: 118.1
- N6-P7-C8: 105.1
- N6-P7-C9: 100.5
- C8-P7-C9: 97.4
- P7-C9-C10: 112.7
- C9-C10-C11: 109.4